## Calculated isomers (gas phase, 298.15 K, ±0.2 kcal/mol)

### C14H23NO2

isomer: ΔH relative to the lowest isomer listed (kcal/mol)
NC(=O)[C@@H]1CCC[C@@H]2CC[C@H](C=O)C[C@H]2CC1: 0.0
NC(=O)[C@@H]1CCC[C@@H]2CC[C@@H](C=O)C[C@H]2CC1: 0.3
NC(=O)[C@@H]1CCC[C@@H]2CC[C@@H](C=O)C[C@@H]2CC1: 2.0
NC(=O)[C@@H]1CCC[C@@H]2CC[C@H](C=O)C[C@@H]2CC1: 2.8

### C7H12N2O4Si

C[Si](C)(C)[C@@H]1C(=O)NC(=O)[C@H]1[N+](=O)[O-]: 0.0
C[Si](C)(C)[C@@H]1C(=O)NC(=O)[C@@H]1[N+](=O)[O-]: 0.8

### C12H13FOS

C[S@@](=O)[C@H]1CCC=C1c1ccc(F)cc1: 0.0
C[S@@](=O)[C@@H]1CCC=C1c1ccc(F)cc1: 0.1